Calculated enthalpies of isomers (gas phase, 298.15 K, ±0.03 eV)

**C10H19N3O**

isomer,enthalpy above the lowest of these (eV)
O=C(N[C@@H]1CCCCN1)[C@H]1CCNC1,0.000
C1CN[C@@H]2C[C@@H]3NCNC[C@@H]3O[C@H]2C1,0.905
C1CC[C@@H]2C[C@@H]3NCN[C@@H]3N[C@@H]2OC1,1.018
CC(C)[C@@H]1[C@H](O)C[C@H](N(C)C)N1C#N,1.068
CC(C)(CCCO)NCn1cccn1,1.076
ON[C@@H]1C[C@]23CN[C@H]2CCC[C@@H]3CN1,2.643

**C14H17NO**

isomer,enthalpy above the lowest of these (eV)
CC(C)(C)/C=C/OCc1ccc(C#N)cc1,0.000
C=C[C@@H](N/C=C/C(=C)C)Oc1ccccc1,0.914